Computed reaction enthalpies from bond strengths (gas phase, 298.15 K, bond dissociation enthalpies in kcal/mol, ±0.5 kcal/mol):

CC(=O)CC(N)CNC(C)=O + water, O → hydroxylamine, NO + CC(=O)CCCNC(C)=O; broken N-C in CC(=O)CC(N)CNC(C)=O 86.8, O-H in water, O 118.6; formed N-O in hydroxylamine, NO 63.6, C-H in CC(=O)CCCNC(C)=O 99.2; ΔH 205.4 - 162.8 = 42.6 kcal/mol

CC(=O)NCC(N)CC#N + ammonia, N → hydrazine, NN + CC(=O)NCCCC#N; broken N-C in CC(=O)NCC(N)CC#N 88.1, N-H in ammonia, N 107.2; formed N-N in hydrazine, NN 65.4, C-H in CC(=O)NCCCC#N 100.5; ΔH 195.3 - 165.9 = 29.4 kcal/mol

CC(=O)NCC(N)CCl + bromine, BrBr → NBr + CC(=O)NCC(Br)CCl; broken N-C in CC(=O)NCC(N)CCl 87.2, Br-Br in bromine, BrBr 46.0; formed N-Br in NBr 52.1, C-Br in CC(=O)NCC(Br)CCl 69.5; ΔH 133.2 - 121.6 = 11.6 kcal/mol

CC(=O)NCC(N)CN(C)C + hydrogen, [H][H] → acetamide, CC(N)=O + CC(N)CN(C)C; broken N-C in CC(=O)NCC(N)CN(C)C 97.4, H-H in hydrogen, [H][H] 104.1; formed N-H in acetamide, CC(N)=O 111.6, C-H in CC(N)CN(C)C 102.1; ΔH 201.5 - 213.7 = -12.2 kcal/mol